**Computed effects of one substituent (isolated molecules, 298.15 K, from a machine-learned potential, ±2 kJ/mol)**

Bond dissociation enthalpy:

substituent	molecule	product	bond dissociation enthalpy (kJ/mol)
dihydroxyboryl	Nc1ccc(CC(N)(O)B(O)O)cc1	N[C](Cc1ccc(N)cc1)B(O)O + [OH]	345.9
4-methylphenyl	Cc1ccc(C(N)(O)Cc2ccc(N)cc2)cc1	Cc1ccc([C](N)Cc2ccc(N)cc2)cc1 + [OH]	360.0
silyl	Nc1ccc(CC(N)(O)[SiH3])cc1	N[C]([SiH3])Cc1ccc(N)cc1 + [OH]	361.8
cyclobutyl	Nc1ccc(CC(N)(O)C2CCC2)cc1	N[C](Cc1ccc(N)cc1)C1CCC1 + [OH]	397.3
H	Nc1ccc(CC(N)O)cc1	N[CH]Cc1ccc(N)cc1 + [OH]	398.6
bromo	Nc1ccc(CC(N)(O)Br)cc1	N[C](Br)Cc1ccc(N)cc1 + [OH]	407.1

Proton affinity:

substituent	molecule	product	proton affinity (kJ/mol)
bromo	CP(C)CC(=O)Br	CP(C)CC(=[OH+])Br	785.8
chloro	CP(C)CC(=O)Cl	CP(C)CC(=[OH+])Cl	787.4
trifluoromethyl	CP(C)CC(=O)C(F)(F)F	CP(C)CC(=[OH+])C(F)(F)F	788.7
H	CP(C)CC=O	CP(C)CC=[OH+]	828.5
methyl	CC(=O)CP(C)C	CC(=[OH+])CP(C)C	856.2
allyl	C=CCC(=O)CP(C)C	C=CCC(=[OH+])CP(C)C	870.1
2-oxopropyl	CC(=O)CC(=O)CP(C)C	CC(=O)CC(=[OH+])CP(C)C	895.1
amino	CP(C)CC(N)=O	CP(C)CC(N)=[OH+]	898.8